## Bonds broken and formed (calculated, isolated molecules, 298.15 K, bond dissociation enthalpies in kcal/mol, ±0.5 kcal/mol)

COB(O)C1CCC1 + hydrogen peroxide, OO → hydroxycyclobutane, OC1CCC1 + COB(O)O
Broken: C-B in COB(O)C1CCC1 102.1, O-O in hydrogen peroxide, OO 50.1
Formed: C-O in hydroxycyclobutane, OC1CCC1 97.7, B-O in COB(O)O 148.6
ΔH = 152.2 - 246.3 = -94.1 kcal/mol